Computed conformers (isolated molecules, atoms numbered as in the SMILES, hydrogens last, from a machine-learned potential, ±0.1 kcal/mol)

O=C(/C=C(/O)Cl)CC(F)F

| conformer | shape | relative energy (kcal/mol) |
| --- | --- | --- |
| 1 | O1-C2-C3-C4 0°; C3-C4-O5-H12 -180°; O1-C2-C7-C8 -19°; C2-C7-C8-F9 -73° | 0.00 |
| 2 | O1-C2-C3-C4 2°; C3-C4-O5-H12 179°; O1-C2-C7-C8 36°; C2-C7-C8-F9 -172° | 0.08 |
| 3 | O1-C2-C3-C4 2°; C3-C4-O5-H12 179°; O1-C2-C7-C8 65°; C2-C7-C8-F9 -175° | 0.25 |
| 4 | O1-C2-C3-C4 173°; C3-C4-O5-H12 179°; O1-C2-C7-C8 11°; C2-C7-C8-F9 73° | 1.04 |

O=C(/C=C(\O)Cl)CC(F)F

| conformer | shape | relative energy (kcal/mol) |
| --- | --- | --- |
| 1 | O1-C2-C3-C4 1°; C3-C4-O5-H12 0°; O1-C2-C7-C8 46°; C2-C7-C8-F9 -175°; hydrogen bond O5-H···O1 1.58 Å | 0.00 |
| 2 | O1-C2-C3-C4 0°; C3-C4-O5-H12 0°; O1-C2-C7-C8 111°; C2-C7-C8-F9 68°; hydrogen bond O5-H···O1 1.59 Å | 1.52 |